## Computed proton affinities (isolated molecules, 298.15 K, from a machine-learned potential, ±2 kJ/mol)

### CCC1CCCCC1SC

| ion formed | atom | proton affinity (kJ/mol) |
| --- | --- | --- |
| CCC1CCCCC1[SH+]C | S | 872 |

### CN(C)C1CCCCC1C#N

| ion formed | atom | proton affinity (kJ/mol) |
| --- | --- | --- |
| C[NH+](C)C1CCCCC1C#N | N | 959 |
| CN(C)C1CCCCC1C#[NH+] | N | 844 |

### CN(C)C1CCCCC1C(N)=O

| ion formed | atom | proton affinity (kJ/mol) |
| --- | --- | --- |
| C[NH+](C)C1CCCCC1C(N)=O | N | 1016 |

### CN(C)C1CCCCC1C1CC1

| ion formed | atom | proton affinity (kJ/mol) |
| --- | --- | --- |
| C[NH+](C)C1CCCCC1C1CC1 | N | 1004 |

### CN(C)C1CCCCC1C=O

| ion formed | atom | proton affinity (kJ/mol) |
| --- | --- | --- |
| C[NH+](C)C1CCCCC1C=O | N | 998 |

### CN(C)C1CCCCC1Cc1ccccc1

| ion formed | atom | proton affinity (kJ/mol) |
| --- | --- | --- |
| C[NH+](C)C1CCCCC1Cc1ccccc1 | N | 1009 |

### CN(C)C1CCCCC1Cl

| ion formed | atom | proton affinity (kJ/mol) |
| --- | --- | --- |
| C[NH+](C)C1CCCCC1Cl | N | 983 |

### CN(C)C1CCCCC1N

| ion formed | atom | proton affinity (kJ/mol) |
| --- | --- | --- |
| C[NH+](C)C1CCCCC1N | N | 1012 |
| CN(C)C1CCCCC1[NH3+] | N | 976 |